Calculated geometry (isolated molecules, Å, at the energy minimum):

**C[C@@H](c1nncc(C(F)(F)F)n1)[C@@H]1CCC[C@H](N)C1, C12H17F3N4**

Rotational constants (GHz): 0.685, 0.184, 0.176

36
C12H17F3N4
C 1.18 0.96 2.11
C 0.26 -0.05 1.43
C -1.16 0.41 1.58
N -2.00 -0.37 2.26
N -3.27 0.00 2.41
C -3.66 1.15 1.87
C -2.75 1.95 1.17
C -3.14 3.27 0.56
F -4.45 3.51 0.72
F -2.89 3.29 -0.75
F -2.47 4.27 1.12
N -1.49 1.59 1.02
C 0.59 -0.28 -0.05
C -0.40 -1.26 -0.69
C -0.05 -1.54 -2.15
C 1.37 -2.07 -2.28
C 2.36 -1.09 -1.68
N 3.71 -1.65 -1.75
C 2.02 -0.81 -0.22
H 1.18 1.90 1.56
H 2.20 0.59 2.15
H 0.86 1.16 3.13
H 0.32 -1.01 1.96
H -4.69 1.43 2.00
H 0.51 0.68 -0.56
H -0.39 -2.19 -0.12
H -1.41 -0.86 -0.62
H -0.16 -0.63 -2.73
H -0.76 -2.26 -2.56
H 1.62 -2.25 -3.33
H 1.47 -3.02 -1.75
H 2.27 -0.14 -2.23
H 4.39 -0.98 -1.40
H 3.96 -1.84 -2.71
H 2.13 -1.75 0.34
H 2.74 -0.10 0.19

**C[C@@H](c1nncc(C(F)(F)F)n1)[C@H]1CCC[C@@H](N)C1, C12H17F3N4**

Rotational constants (GHz): 0.581, 0.206, 0.194

36
C12H17F3N4
C -1.74 2.08 0.83
C -1.26 0.97 -0.10
C -0.26 1.54 -1.06
N -0.58 1.54 -2.36
N 0.28 2.03 -3.24
C 1.44 2.50 -2.80
C 1.74 2.49 -1.44
C 3.04 3.02 -0.89
F 2.83 4.00 -0.01
F 3.80 3.52 -1.87
F 3.73 2.06 -0.28
N 0.89 2.01 -0.55
C -0.67 -0.23 0.65
C -1.68 -0.87 1.59
C -1.12 -2.10 2.29
C -0.60 -3.13 1.29
C 0.43 -2.52 0.35
N 0.92 -3.54 -0.57
C -0.15 -1.28 -0.34
H -2.55 1.74 1.47
H -0.92 2.43 1.46
H -2.11 2.93 0.26
H -2.10 0.62 -0.71
H 2.12 2.89 -3.54
H 0.18 0.13 1.24
H -2.57 -1.16 1.01
H -2.01 -0.15 2.34
H -0.29 -1.80 2.94
H -1.87 -2.55 2.93
H -0.17 -3.99 1.79
H -1.44 -3.50 0.68
H 1.29 -2.20 0.96
H 0.16 -3.86 -1.16
H 1.62 -3.16 -1.19
H 0.62 -0.86 -0.99
H -0.97 -1.60 -0.99

**C[C@@H](c1nncc(C(F)(F)F)n1)[C@H]1CCC[C@H](N)C1, C12H17F3N4**

Rotational constants (GHz): 0.594, 0.226, 0.198

36
C12H17F3N4
C -0.09 2.80 -0.32
C -0.04 1.38 -0.90
C 1.40 0.95 -0.96
N 1.97 0.89 -2.17
N 3.24 0.54 -2.26
C 3.91 0.25 -1.14
C 3.28 0.33 0.09
C 3.99 -0.01 1.38
F 3.89 0.97 2.27
F 5.29 -0.25 1.17
F 3.47 -1.11 1.93
N 2.02 0.68 0.20
C -0.88 0.37 -0.09
C -2.36 0.76 -0.08
C -3.20 -0.25 0.69
C -3.03 -1.66 0.13
C -1.56 -2.08 0.08
N -1.05 -2.20 1.45
C -0.73 -1.04 -0.67
H 0.57 3.46 -0.88
H 0.22 2.79 0.72
H -1.10 3.20 -0.38
H -0.40 1.40 -1.93
H 4.95 -0.03 -1.26
H -0.52 0.37 0.93
H -2.72 0.82 -1.12
H -2.49 1.75 0.35
H -2.88 -0.25 1.74
H -4.25 0.04 0.67
H -3.43 -1.69 -0.89
H -3.60 -2.38 0.72
H -1.49 -3.02 -0.47
H -1.54 -2.94 1.94
H -0.07 -2.46 1.44
H 0.32 -1.35 -0.65
H -1.04 -1.03 -1.72

**C[C@@H](c1nncc2cncnc12)[C@@H]1[C@H]2CCN[C@H]21, C13H15N5**

Rotational constants (GHz): 0.733, 0.287, 0.253

33
C13H15N5
C 2.72 -0.74 -0.58
C 1.38 -0.06 -0.31
C 0.38 -0.32 -1.41
N 0.31 -1.54 -1.88
N -0.60 -1.88 -2.84
C -1.42 -0.97 -3.30
C -1.42 0.37 -2.85
C -2.28 1.39 -3.31
N -2.22 2.61 -2.84
C -1.28 2.84 -1.89
N -0.42 1.98 -1.38
C -0.50 0.72 -1.87
C 0.78 -0.54 1.00
C -0.19 0.36 1.73
C -1.14 -0.28 2.72
C -0.23 -1.21 3.54
N 1.07 -0.52 3.54
C 1.19 0.16 2.27
H 3.15 -0.39 -1.51
H 3.41 -0.52 0.23
H 2.59 -1.82 -0.64
H 1.52 1.02 -0.24
H -2.12 -1.30 -4.06
H -3.03 1.18 -4.07
H -1.24 3.85 -1.51
H 0.61 -1.61 1.04
H -0.46 1.30 1.25
H -1.56 0.49 3.36
H -1.96 -0.83 2.25
H -0.59 -1.35 4.56
H -0.18 -2.19 3.06
H 1.83 -1.18 3.68
H 1.94 0.94 2.22

**C[C@@H](c1nnccc1C#CS)C1CCCCC1, C14H18N2S**

Rotational constants (GHz): 0.424, 0.315, 0.222

35
C14H18N2S
C -0.79 -2.52 -0.10
C -0.21 -1.12 -0.31
C -0.81 -0.53 -1.57
N -2.13 -0.42 -1.58
N -2.77 0.09 -2.63
C -2.07 0.49 -3.69
C -0.68 0.41 -3.75
C -0.01 -0.11 -2.66
C 1.41 -0.21 -2.64
C 2.62 -0.29 -2.61
S 4.30 -0.36 -2.69
C -0.44 -0.18 0.89
C 0.11 1.22 0.60
C -0.08 2.16 1.79
C 0.57 1.59 3.04
C 0.02 0.20 3.35
C 0.20 -0.74 2.16
H -1.85 -2.46 0.12
H -0.29 -3.03 0.72
H -0.67 -3.13 -1.00
H 0.86 -1.21 -0.47
H -2.65 0.89 -4.50
H -0.14 0.75 -4.63
H 4.48 -0.82 -1.44
H -1.52 -0.11 1.04
H -0.38 1.64 -0.28
H 1.17 1.14 0.37
H 0.33 3.14 1.55
H -1.15 2.30 1.97
H 1.65 1.53 2.89
H 0.41 2.26 3.89
H 0.51 -0.22 4.23
H -1.04 0.28 3.58
H 1.27 -0.89 1.97
H -0.22 -1.71 2.40

**C[C@@H](c1nnco1)c1cccc(C(C)(C)C)c1C(=O)F, C15H17FN2O2**

Rotational constants (GHz): 0.664, 0.218, 0.199

37
C15H17FN2O2
C 2.84 -1.10 1.72
C 2.39 -0.79 0.29
C 2.99 -1.75 -0.67
N 3.54 -2.90 -0.44
N 3.91 -3.42 -1.69
C 3.54 -2.54 -2.55
O 2.96 -1.45 -2.00
C 0.87 -0.83 0.17
C 0.24 -2.06 0.08
C -1.14 -2.13 0.01
C -1.90 -0.96 0.03
C -1.31 0.30 0.12
C -2.22 1.55 0.12
C -1.71 2.64 1.06
C -2.31 2.09 -1.31
C -3.64 1.19 0.58
C 0.09 0.34 0.19
C 0.87 1.61 0.31
O 1.53 1.97 1.22
F 0.82 2.35 -0.83
H 2.40 -0.36 2.39
H 2.51 -2.09 2.01
H 3.92 -1.05 1.80
H 2.76 0.20 0.01
H 3.65 -2.57 -3.62
H 0.83 -2.97 0.07
H -1.63 -3.09 -0.05
H -2.97 -1.05 -0.01
H -1.50 2.25 2.06
H -2.48 3.41 1.16
H -0.82 3.15 0.70
H -2.71 1.33 -1.98
H -2.99 2.95 -1.33
H -1.35 2.41 -1.69
H -4.15 0.54 -0.13
H -3.63 0.71 1.56
H -4.22 2.11 0.65